## Isomers of C10H13N5O3 (calculated, gas phase, 298.15 K, ±0.8 kcal/mol)

| isomer | relative enthalpy (kcal/mol) |
| --- | --- |
| CC(C)[C@H]1C[C@@H](C#Cn2nnc([N+](=O)[O-])n2)CO1 | 135.4 |
| CC(=O)C[C@](C)(CNO)c1cnnc2onnc12 | 74.4 |
| Cn1ccc(OC(=O)N2CCO[C@H]2NCC#N)n1 | 0.0 |